Bond dissociation enthalpies, calculated (gas phase, 298.15 K, machine-learned potential, ±0.6 kcal/mol):

C[Si](C)(C)c1ccc(Cc2ccccc2)[nH]1

bond: radicals formed, bond dissociation enthalpy (kcal/mol)
C-H: C[Si](C)(C)c1ccc([CH]c2ccccc2)[nH]1 + [H], 79.8
C-C: [CH2]c1ccc([Si](C)(C)C)[nH]1 + [c]1ccccc1, 88.5
C-Si: [CH3] + C[Si](C)c1ccc(Cc2ccccc2)[nH]1, 91.1
N-H: C[Si](C)(C)C1=CC=C(Cc2ccccc2)[N]1 + [H], 93.7
C-C: C[Si](C)(C)c1cc[c][nH]1 + [CH2]c1ccccc1, 98.7
C-H: [CH2][Si](C)(C)c1ccc(Cc2ccccc2)[nH]1 + [H], 100.9
C-H: C[Si](C)(C)c1ccc(Cc2c[c]ccc2)[nH]1 + [H], 112.5
C-H: C[Si](C)(C)c1ccc(Cc2[c]cccc2)[nH]1 + [H], 112.5
C-H: C[Si](C)(C)c1ccc(Cc2cc[c]cc2)[nH]1 + [H], 112.9
C-Si: C[Si](C)C + [c]1ccc(Cc2ccccc2)[nH]1, 113.1
C-H: C[Si](C)(C)c1[c]cc(Cc2ccccc2)[nH]1 + [H], 118.1
C-H: C[Si](C)(C)c1c[c]c(Cc2ccccc2)[nH]1 + [H], 118.9

CC(=O)C(=O)CN

C-H: CC(=O)C(=O)[CH]N + [H], 71.4
C-C: C[C]=O + NC[C]=O, 72.7
C-C: CC(=O)[C]=O + [CH2]N, 76.9
C-N: [CH2]C(=O)C(C)=O + [NH2], 78.7
C-C: [CH3] + NCC(=O)[C]=O, 84.6
C-H: [CH2]C(=O)C(=O)CN + [H], 95.1
N-H: CC(=O)C(=O)C[NH] + [H], 100.7

N#Cc1nnnn1C(=O)c1cc(O)nc2nc(F)ccc12

C-N: N#CC1=NN=N[N]1 + O=[C]c1cc(O)nc2nc(F)ccc12, 89.8
C-C: N#Cc1nnnn1[C]=O + Oc1c[c]c2ccc(F)nc2n1, 101.6
O-H: N#Cc1nnnn1C(=O)c1cc([O])nc2nc(F)ccc12 + [H], 102.5
C-H: N#Cc1nnnn1C(=O)c1cc(O)nc2nc(F)c[c]c12 + [H], 113.2
C-H: N#Cc1nnnn1C(=O)c1[c]c(O)nc2nc(F)ccc12 + [H], 115.1
C-H: N#Cc1nnnn1C(=O)c1cc(O)nc2nc(F)[c]cc12 + [H], 115.9
C-O: N#Cc1nnnn1C(=O)c1c[c]nc2nc(F)ccc12 + [OH], 116.5
C-F: N#Cc1nnnn1C(=O)c1cc(O)nc2n[c]ccc12 + [F], 126.1
C-C: [C]#N + O=C(c1cc(O)nc2nc(F)ccc12)n1[c]nnn1, 131.5

FC(F)c1nscc1Br

C-Br: FC(F)c1[c]csn1 + [Br], 82.8
C-H: F[C](F)c1nscc1Br + [H], 97.0
C-C: F[CH]F + Brc1[c]nsc1, 104.0
C-F: [F] + F[CH]c1nscc1Br, 109.3
C-H: FC(F)c1ns[c]c1Br + [H], 118.5

CC(OC(F)(F)F)C1CCCC1CNc1ccccc1

C-N: [CH2]C1CCCC1C(C)OC(F)(F)F + [NH]c1ccccc1, 73.6
C-C: CC(OC(F)(F)F)C1[CH]CCC1 + [CH2]Nc1ccccc1, 78.8
C-C: C[CH]OC(F)(F)F + [CH]1CCCC1CNc1ccccc1, 87.6
N-H: CC(OC(F)(F)F)C1CCCC1C[N]c1ccccc1 + [H], 87.8
C-H: CC(OC(F)(F)F)C1CCCC1[CH]Nc1ccccc1 + [H], 90.2
C-C: [CH3] + FC(F)(F)O[CH]C1CCCC1CNc1ccccc1, 90.6
C-H: CC(OC(F)(F)F)[C]1CCCC1CNc1ccccc1 + [H], 96.2
C-H: CC(OC(F)(F)F)C1CCC[C]1CNc1ccccc1 + [H], 96.7
C-H: CC(OC(F)(F)F)C1C[CH]CC1CNc1ccccc1 + [H], 97.5
C-H: CC(OC(F)(F)F)C1CC[CH]C1CNc1ccccc1 + [H], 97.9
C-H: CC(OC(F)(F)F)C1[CH]CCC1CNc1ccccc1 + [H], 97.9
C-H: C[C](OC(F)(F)F)C1CCCC1CNc1ccccc1 + [H], 98.5
C-O: C[CH]C1CCCC1CNc1ccccc1 + [O]C(F)(F)F, 101.3
C-N: CC(OC(F)(F)F)C1CCCC1C[NH] + [c]1ccccc1, 101.5
C-H: [CH2]C(OC(F)(F)F)C1CCCC1CNc1ccccc1 + [H], 103.5
C-O: CC([O])C1CCCC1CNc1ccccc1 + F[C](F)F, 105.2
C-H: CC(OC(F)(F)F)C1CCCC1CNc1[c]cccc1 + [H], 112.2
C-H: CC(OC(F)(F)F)C1CCCC1CNc1c[c]ccc1 + [H], 112.2
C-H: CC(OC(F)(F)F)C1CCCC1CNc1cc[c]cc1 + [H], 113.6
C-F: CC(O[C](F)F)C1CCCC1CNc1ccccc1 + [F], 128.4

COCC(F)C(=O)NCC(C)C

C-C: [CH2]NC(=O)C(F)COC + C[CH]C, 82.0
C-C: [CH2]OC + CC(C)CNC(=O)[CH]F, 83.4
C-O: [CH3] + CC(C)CNC(=O)C(F)C[O], 83.9
C-O: C[O] + [CH2]C(F)C(=O)NCC(C)C, 85.3
C-C: C[CH]CNC(=O)C(F)COC + [CH3], 89.1
C-C: COC[CH]F + CC(C)CN[C]=O, 89.3
C-H: COCC(F)C(=O)N[CH]C(C)C + [H], 94.0
C-H: COC[C](F)C(=O)NCC(C)C + [H], 94.2
C-H: CO[CH]C(F)C(=O)NCC(C)C + [H], 94.7
C-H: COCC(F)C(=O)NC[C](C)C + [H], 96.4
C-H: [CH2]OCC(F)C(=O)NCC(C)C + [H], 96.8
C-N: COCC(F)C([NH])=O + [CH2]C(C)C, 100.5
C-N: COCC(F)[C]=O + CC(C)C[NH], 101.3
C-H: [CH2]C(C)CNC(=O)C(F)COC + [H], 101.6
C-F: COC[CH]C(=O)NCC(C)C + [F], 108.7
N-H: COCC(F)C(=O)[N]CC(C)C + [H], 110.4